# Spiral of single atoms of C and N, C14N14, computed

Start (Å):
C (-1.45, -0.15, 0.03); N (-1.06, -1.38, -0.03); C (0.07, -2.10, 0.05); N (1.60, -1.84, 0.01); C (2.60, -0.77, -0.04); N (2.90, 0.64, 0.16); C (2.35, 1.93, 0.05); N (1.29, 2.95, 0.09); C (0.04, 3.52, -0.05); N (-1.41, 3.45, -0.03); C (-2.60, 2.81, 0.03); N (-3.62, 1.65, 0.02); C (-4.17, 0.31, -0.07); N (-4.09, -1.04, 0.04); C (-3.79, -2.52, 0.02); N (-2.68, -3.63, 0.03); C (-1.63, -4.50, 0.07); N (-0.26, -4.82, 0.03); C (1.31, -4.83, -0.04); N (2.71, -4.45, 0.02); C (3.79, -3.58, 0.15); N (4.83, -2.55, -0.05); C (5.33, -1.23, 0.06); N (5.57, 0.23, -0.11); C (5.51, 1.77, 0.09); N (4.93, 3.13, 0.09); C (4.12, 4.12, 0.13); N (3.10, 5.32, 0.06)

Relaxed: C14N14
Energy released: 4484 kJ/mol, ±2%

Heated to 2200 K, 1.5 ps at each temperature: C12N12 and C2N2